Heats of reaction, calculated (gas phase, 298.15 K, ±3 kJ/mol)

reaction	type	reaction enthalpy (kJ/mol)	ΔG (kJ/mol)
COC1CC(C)OC1=O + ClCl ⇌ COC1CC(CCl)OC1=O + Cl	chlorination of a saturated carbon	-113	-110
CC(=O)Nc1cnsn1 + C ⇌ CC + O=CNc1cnsn1	exchange of groups with methane	39	38
CC(CCC(F)(F)F)C(=O)N=[N+]=[N-] + [H][H] ⇌ CC(CCC(F)(F)F)C(N)=O + N#N	reduction of the azide with hydrogen	-349	-357
CC(C)C(C)c1nnc(S(=O)(=O)C2CCCCN2)[nH]1 + C ⇌ CC + CC(C)Cc1nnc(S(=O)(=O)C2CCCCN2)[nH]1	exchange of groups with methane	14	9
COCCCCC(=O)O + CN ⇌ CNC(=O)CCCCOC + O	condensation of the acid with methylamine	-31	-26